## Computed bond strengths (isolated molecules, 298.15 K, ±0.02 eV)

### CN(C)C1CCCC(N)N1

bond,radicals formed,bond dissociation enthalpy (eV)
C-N,[CH3] + C[N]C1CCCC(N)N1,3.422
C-N,C[N]C + NC1CCC[CH]N1,3.225
C-N,CN(C)C1CCC[CH]N1 + [NH2],3.590
C-H,[CH2]N(C)C1CCCC(N)N1 + [H],3.971
C-H,CN(C)[C]1CCCC(N)N1 + [H],3.952
C-H,CN(C)C1[CH]CCC(N)N1 + [H],4.354
C-H,CN(C)C1C[CH]CC(N)N1 + [H],4.285
C-H,CN(C)C1CC[CH]C(N)N1 + [H],4.371
C-H,CN(C)C1CCC[C](N)N1 + [H],3.951
N-H,CN(C)C1CCCC([NH])N1 + [H],4.407
N-H,CN(C)C1CCCC(N)[N]1 + [H],4.177

### NC(=O)CN=CCCc1ccccc1

bond,radicals formed,bond dissociation enthalpy (eV)
C-N,[NH2] + O=[C]CN=CCCc1ccccc1,4.468
C-C,N[C]=O + [CH2]N=CCCc1ccccc1,3.431
C-N,[CH2]C(N)=O + [N]=CCCc1ccccc1,3.256
C-C,[CH]=NCC(N)=O + [CH2]Cc1ccccc1,4.068
C-C,[CH2]C=NCC(N)=O + [CH2]c1ccccc1,2.942
C-C,[CH2]CC=NCC(N)=O + [c]1ccccc1,4.526
N-H,[NH]C(=O)CN=CCCc1ccccc1 + [H],4.997
C-H,NC(=O)[CH]N=CCCc1ccccc1 + [H],3.711
C-H,NC(=O)CN=[C]CCc1ccccc1 + [H],4.219
C-H,NC(=O)CN=C[CH]Cc1ccccc1 + [H],3.828
C-H,NC(=O)CN=CC[CH]c1ccccc1 + [H],3.867
C-H,NC(=O)CN=CCCc1[c]cccc1 + [H],4.896
C-H,NC(=O)CN=CCCc1c[c]ccc1 + [H],4.883
C-H,NC(=O)CN=CCCc1cc[c]cc1 + [H],4.904

### CC(C)(C)CC(=O)C=CCO

bond,radicals formed,bond dissociation enthalpy (eV)
C-C,[CH3] + C[C](C)CC(=O)C=CCO,3.745
C-C,C[C](C)C + [CH2]C(=O)C=CCO,3.486
C-C,[CH2]C(C)(C)C + O=[C]C=CCO,3.610
C-C,CC(C)(C)C[C]=O + [CH]=CCO,4.133
C-C,[CH]=CC(=O)CC(C)(C)C + [CH2]O,4.238
C-O,[CH2]C=CC(=O)CC(C)(C)C + [OH],3.302
C-H,[CH2]C(C)(C)CC(=O)C=CCO + [H],4.445
C-H,CC(C)(C)[CH]C(=O)C=CCO + [H],3.977
C-H,CC(C)(C)CC(=O)[C]=CCO + [H],4.715
C-H,CC(C)(C)CC(=O)C=[C]CO + [H],4.606
C-H,CC(C)(C)CC(=O)C=C[CH]O + [H],2.896
O-H,CC(C)(C)CC(=O)C=CC[O] + [H],4.567